Electron affinities of radicals (computed, gas phase, 298.15 K, from a machine-learned potential, ±0.03 eV):

| radical | anion | electron affinity (eV) |
| --- | --- | --- |
| CC(=O)Nc1cccc(NCC[NH])c1 | CC(=O)Nc1cccc(NCC[NH-])c1 | 1.480 |
| CC(=O)Nc1cccc(N[CH]C(=O)O)c1 | CC(=O)Nc1cccc(N[CH-]C(=O)O)c1 | 1.607 |
| CC(=O)Nc1cccc(N[CH]C=O)c1 | CC(=O)Nc1cccc(N[CH-]C=O)c1 | 1.639 |
| [CH2]C(=O)Nc1cccc(NCCN)c1 | [CH2-]C(=O)Nc1cccc(NCCN)c1 | 1.851 |
| [CH2]C(=O)Nc1cccc(NCC2CC2)c1 | [CH2-]C(=O)Nc1cccc(NCC2CC2)c1 | 1.860 |
| CC(=O)Nc1cccc([N]CC2CC2)c1 | CC(=O)Nc1cccc([N-]CC2CC2)c1 | 1.977 |
| [CH2]C(=O)Nc1cccc(NCC=O)c1 | [CH2-]C(=O)Nc1cccc(NCC=O)c1 | 2.000 |
| CC(=O)Nc1cccc([N]CCN)c1 | CC(=O)Nc1cccc([N-]CCN)c1 | 2.049 |
| [CH2]C(=O)Nc1cccc(NCC(=O)O)c1 | [CH2-]C(=O)Nc1cccc(NCC(=O)O)c1 | 2.153 |
| CC(=O)Nc1cccc([N]CC(N)=O)c1 | CC(=O)Nc1cccc([N-]CC(N)=O)c1 | 2.284 |
| CC(=O)Nc1cccc([N]CC=O)c1 | CC(=O)Nc1cccc([N-]CC=O)c1 | 2.303 |
| [CH2]C(=O)Nc1cccc(NCC(N)=O)c1 | [CH2-]C(=O)Nc1cccc(NCC(N)=O)c1 | 2.358 |
| CC(=O)[N]c1cccc(NCC2CC2)c1 | CC(=O)[N-]c1cccc(NCC2CC2)c1 | 2.559 |
| CC(=O)[N]c1cccc(NCCN)c1 | CC(=O)[N-]c1cccc(NCCN)c1 | 2.602 |
| CC(=O)Nc1cccc([N]CC(=O)O)c1 | CC(=O)Nc1cccc([N-]CC(=O)O)c1 | 2.643 |
| CC(=O)[N]c1cccc(NCC=O)c1 | CC(=O)[N-]c1cccc(NCC=O)c1 | 2.704 |
| CC(=O)[N]c1cccc(NCC(=O)O)c1 | CC(=O)[N-]c1cccc(NCC(=O)O)c1 | 2.828 |
| CC(=O)[N]c1cccc(NCC(N)=O)c1 | CC(=O)[N-]c1cccc(NCC(N)=O)c1 | 3.064 |
| CC(=O)Nc1cccc(NCC([NH])=O)c1 | CC(=O)Nc1cccc(NCC([NH-])=O)c1 | 3.418 |